# Vibrations, computed (isolated molecules, harmonic)

## C[C@](NN)(C1CC1)[C@H](c1[nH]nc(C(F)(F)F)c1F)n1ccnn1, C12H15F4N7

Harmonic vibrations (cm^-1): 13, 28, 36, 54, 73, 80, 91, 93, 124, 141, 162, 175, 212, 228, 253, 256, 276, 296, 306, 316, 322, 340, 358, 399, 413, 431, 442, 530, 564, 570, 575, 632, 657, 665, 689, 708, 720, 749, 766, 768, 792, 797, 814, 816, 851, 860, 878, 907, 933, 957, 961, 968, 1007, 1028, 1048, 1052, 1071, 1087, 1088, 1130, 1143, 1150, 1160, 1168, 1177, 1180, 1200, 1208, 1237, 1238, 1242, 1275, 1284, 1306, 1319, 1330, 1342, 1350, 1402, 1410, 1433, 1445, 1471, 1488, 1502, 1510, 1516, 1522, 1522, 1526, 1582, 1656, 1668, 3052, 3099, 3127, 3144, 3150, 3154, 3159, 3228, 3245, 3280, 3299, 3452, 3467, 3576, 3584
Zero-point energy: 182.3 kcal/mol
Entropy at 298.15 K (vibrations below 60 cm^-1 counted as 60): 627.9 J/(mol K)
Rotational constants (GHz): 0.412, 0.184, 0.149

## C[C@](NN)(c1cccc(O)n1)[C@](O)(/C=N/O)Sc1ncn[nH]1, C11H15N7O3S

Harmonic vibrations (cm^-1): 28, 36, 43, 49, 66, 86, 107, 140, 152, 170, 190, 198, 214, 219, 238, 256, 280, 304, 320, 324, 331, 359, 371, 395, 413, 430, 441, 450, 493, 507, 523, 555, 562, 579, 595, 633, 684, 688, 704, 716, 734, 746, 773, 823, 860, 893, 897, 902, 929, 957, 967, 980, 994, 1004, 1009, 1015, 1027, 1094, 1100, 1113, 1116, 1138, 1163, 1168, 1198, 1205, 1225, 1254, 1264, 1272, 1282, 1306, 1321, 1329, 1353, 1377, 1413, 1428, 1452, 1481, 1486, 1492, 1503, 1510, 1529, 1542, 1633, 1654, 1660, 1692, 3067, 3137, 3147, 3160, 3194, 3220, 3227, 3275, 3466, 3500, 3543, 3586, 3673, 3793, 3838
Zero-point energy: 178.6 kcal/mol
Entropy at 298.15 K (vibrations below 60 cm^-1 counted as 60): 622.8 J/(mol K)
Rotational constants (GHz): 0.489, 0.172, 0.161

## C[C@](NN)(c1cccc(O)n1)[C@@](O)(/C=N/O)Sc1ncn[nH]1, C11H15N7O3S

Harmonic vibrations (cm^-1): 28, 31, 44, 47, 75, 85, 106, 132, 170, 173, 193, 211, 220, 227, 254, 268, 275, 298, 307, 328, 352, 363, 374, 382, 419, 427, 442, 452, 486, 492, 514, 518, 551, 567, 573, 609, 663, 689, 692, 727, 750, 768, 788, 825, 835, 856, 903, 914, 953, 962, 967, 978, 984, 995, 1007, 1011, 1025, 1055, 1092, 1117, 1120, 1141, 1163, 1191, 1204, 1213, 1216, 1246, 1257, 1280, 1286, 1308, 1332, 1342, 1359, 1374, 1412, 1430, 1459, 1476, 1479, 1489, 1501, 1505, 1513, 1540, 1634, 1653, 1689, 1693, 3057, 3141, 3156, 3157, 3196, 3225, 3236, 3276, 3470, 3522, 3557, 3572, 3671, 3786, 3839
Zero-point energy: 178.6 kcal/mol
Entropy at 298.15 K (vibrations below 60 cm^-1 counted as 60): 620.4 J/(mol K)
Rotational constants (GHz): 0.400, 0.202, 0.180

## C[C@](NN)(c1cccc(O)n1)[C@@](O)(/C=N\O)Sc1ncn[nH]1, C11H15N7O3S

Harmonic vibrations (cm^-1): 22, 34, 59, 68, 83, 93, 118, 150, 163, 193, 200, 218, 230, 234, 246, 264, 277, 282, 301, 312, 359, 373, 389, 415, 424, 444, 450, 488, 498, 504, 526, 540, 554, 570, 601, 667, 678, 685, 693, 725, 730, 767, 805, 825, 855, 870, 899, 912, 913, 923, 947, 964, 981, 1008, 1014, 1014, 1024, 1026, 1103, 1116, 1119, 1130, 1168, 1177, 1199, 1221, 1238, 1253, 1263, 1276, 1306, 1326, 1331, 1346, 1353, 1383, 1388, 1406, 1472, 1482, 1488, 1491, 1495, 1512, 1536, 1544, 1632, 1652, 1661, 1699, 3047, 3126, 3171, 3196, 3214, 3225, 3230, 3275, 3463, 3493, 3527, 3582, 3675, 3799, 3838
Zero-point energy: 179.0 kcal/mol
Entropy at 298.15 K (vibrations below 60 cm^-1 counted as 60): 612.3 J/(mol K)
Rotational constants (GHz): 0.620, 0.168, 0.149

## C[C@](NN)(c1cocn1)[C@](Cl)(OCCO)C(=O)Cl, C9H13Cl2N3O4

Harmonic vibrations (cm^-1): 25, 37, 50, 70, 92, 96, 126, 129, 151, 167, 194, 210, 215, 234, 248, 267, 282, 306, 312, 323, 360, 365, 378, 407, 459, 483, 516, 579, 603, 634, 667, 712, 737, 783, 802, 814, 854, 885, 897, 916, 931, 966, 975, 1020, 1037, 1064, 1095, 1104, 1121, 1128, 1139, 1160, 1175, 1203, 1210, 1238, 1249, 1288, 1319, 1340, 1348, 1386, 1400, 1408, 1442, 1491, 1500, 1504, 1508, 1520, 1558, 1633, 1677, 1845, 3031, 3055, 3061, 3114, 3122, 3144, 3161, 3286, 3311, 3473, 3495, 3586, 3835
Zero-point energy: 147.3 kcal/mol
Entropy at 298.15 K (vibrations below 60 cm^-1 counted as 60): 587.0 J/(mol K)
Rotational constants (GHz): 0.547, 0.262, 0.254

## C[C@](NN)(c1cocn1)[C@@](Cl)(OCCO)C(=O)Cl, C9H13Cl2N3O4

Harmonic vibrations (cm^-1): 38, 49, 56, 70, 102, 112, 144, 148, 171, 177, 204, 222, 249, 253, 264, 285, 306, 313, 323, 347, 370, 389, 403, 464, 509, 518, 560, 583, 606, 636, 669, 681, 727, 746, 803, 836, 868, 891, 905, 932, 938, 962, 978, 998, 1044, 1067, 1107, 1113, 1128, 1138, 1146, 1176, 1195, 1217, 1233, 1256, 1261, 1277, 1315, 1341, 1359, 1394, 1413, 1420, 1458, 1501, 1506, 1507, 1511, 1528, 1559, 1608, 1708, 1840, 3015, 3052, 3059, 3104, 3123, 3142, 3172, 3286, 3309, 3476, 3543, 3571, 3692
Zero-point energy: 148.2 kcal/mol
Entropy at 298.15 K (vibrations below 60 cm^-1 counted as 60): 572.6 J/(mol K)
Rotational constants (GHz): 0.468, 0.328, 0.275